# Conformers (computed, gas phase, atoms numbered as in the SMILES, hydrogens last, ±0.4 kJ/mol)

## Cc1ccc(Cl)cc1C(=O)O

{"conformer": "1", "shape": "C7-C8-C9-O10 174°; C8-C9-O11-H18 180°", "relative_energy_kj_per_mol": 0.0}
{"conformer": "2", "shape": "C7-C8-C9-O10 1°; C8-C9-O11-H18 -180°", "relative_energy_kj_per_mol": 4.9}
{"conformer": "3", "shape": "C7-C8-C9-O10 141°; C8-C9-O11-H18 -8°", "relative_energy_kj_per_mol": 22.9}
{"conformer": "4", "shape": "C7-C8-C9-O10 38°; C8-C9-O11-H18 3°", "relative_energy_kj_per_mol": 28.0}

## Cc1ccc(N(C)C)c(C2CC2)c1

{"conformer": "1", "shape": "C4-C5-N6-C7 20°; C5-C9-C10-C11 166°", "relative_energy_kj_per_mol": 0.0}
{"conformer": "2", "shape": "C4-C5-N6-C7 -14°; C5-C9-C10-C11 -56°", "relative_energy_kj_per_mol": 4.7}
{"conformer": "3", "shape": "C4-C5-N6-C7 115°; C5-C9-C10-C11 -127°", "relative_energy_kj_per_mol": 4.8}
{"conformer": "4", "shape": "C4-C5-N6-C7 -63°; C5-C9-C10-C11 37°", "relative_energy_kj_per_mol": 11.9}